# Computed conformers (gas phase, atoms numbered as in the SMILES, hydrogens last, ±0.1 kcal/mol)

## O=C(O[C@H]1CCCC[C@@H]2CCNCC[C@@H]21)c1ccccc1Cl

conformer: shape, energy above the lowest (kcal/mol)
- 1: O1-C2-O3-C4 2°; C2-O3-C4-C5 81°; O1-C2-C16-C17 -145°, 0.00
- 2: O1-C2-O3-C4 -3°; C2-O3-C4-C5 84°; O1-C2-C16-C17 -28°, 1.70
- 3: O1-C2-O3-C4 5°; C2-O3-C4-C5 80°; O1-C2-C16-C17 37°, 2.15
- 4: O1-C2-O3-C4 3°; C2-O3-C4-C5 -60°; O1-C2-C16-C17 -137°, 2.22
- 5: O1-C2-O3-C4 4°; C2-O3-C4-C5 83°; O1-C2-C16-C17 43°, 2.83

## O=C(OC1CCCCCC1)[C@]12CCCC[C@H]1CC2

- 1: O1-C2-O3-C4 2°; C2-O3-C4-C5 83°; O1-C2-C11-C12 -101°, 0.00
- 2: O1-C2-O3-C4 -5°; C2-O3-C4-C5 156°; O1-C2-C11-C12 94°, 0.40
- 3: O1-C2-O3-C4 -1°; C2-O3-C4-C5 -78°; O1-C2-C11-C12 -93°, 0.43
- 4: O1-C2-O3-C4 -1°; C2-O3-C4-C5 152°; O1-C2-C11-C12 -154°; C2 on C11 axial; C18 on C11 axial; C17 on C16 axial, 0.51
- 5: O1-C2-O3-C4 1°; C2-O3-C4-C5 81°; O1-C2-C11-C12 -59°; C2 on C11 axial; C18 on C11 axial; C17 on C16 axial, 0.82

## O=C(OC1CCCCCC1)[C@]12CCCC[C@@H]1CC2

- 1: O1-C2-O3-C4 -1°; C2-O3-C4-C5 -80°; O1-C2-C11-C12 137°; C2 on C11 axial; C18 on C11 equatorial; C17 on C16 equatorial, 0.00
- 2: O1-C2-O3-C4 0°; C2-O3-C4-C5 -157°; O1-C2-C11-C12 -35°; C2 on C11 axial; C18 on C11 equatorial; C17 on C16 equatorial, 1.37
- 3: O1-C2-O3-C4 1°; C2-O3-C4-C5 72°; O1-C2-C11-C12 -37°; C2 on C11 axial; C18 on C11 equatorial; C17 on C16 equatorial, 3.74
- 4: O1-C2-O3-C4 1°; C2-O3-C4-C5 80°; O1-C2-C11-C12 141°, 4.07
- 5: O1-C2-O3-C4 -2°; C2-O3-C4-C5 154°; O1-C2-C11-C12 -29°, 4.27

## O=C(OC1CCCCCC1)C1CCC1

- 1: O1-C2-O3-C4 -2°; C2-O3-C4-C5 155°; O1-C2-C11-C12 83°, 0.00
- 2: O1-C2-O3-C4 -1°; C2-O3-C4-C5 -80°; O1-C2-C11-C12 -50°, 0.14
- 3: O1-C2-O3-C4 -2°; C2-O3-C4-C5 82°; O1-C2-C11-C12 84°, 0.21
- 4: O1-C2-O3-C4 1°; C2-O3-C4-C5 82°; O1-C2-C11-C12 -48°, 0.61
- 5: O1-C2-O3-C4 -3°; C2-O3-C4-C5 152°; O1-C2-C11-C12 -152°, 0.75

## O=C(OC1CCCCCC1)[C@H]1CCCC[C@H]1B(O)O

- 1: O1-C2-O3-C4 1°; C2-O3-C4-C5 80°; O1-C2-C11-C12 -136°; C15-C16-B17-O18 173°; C16-B17-O18-H43 179°; C2 on C11 axial; B17 on C16 equatorial, 0.00
- 2: O1-C2-O3-C4 -2°; C2-O3-C4-C5 156°; O1-C2-C11-C12 -131°; C15-C16-B17-O18 171°; C16-B17-O18-H43 180°; C2 on C11 axial; B17 on C16 equatorial, 0.06
- 3: O1-C2-O3-C4 4°; C2-O3-C4-C5 145°; O1-C2-C11-C12 20°; C15-C16-B17-O18 178°; C16-B17-O18-H43 177°; C2 on C11 axial; B17 on C16 equatorial, 0.40
- 4: O1-C2-O3-C4 -2°; C2-O3-C4-C5 151°; O1-C2-C11-C12 -142°; C15-C16-B17-O18 -12°; C16-B17-O18-H43 11°; C2 on C11 axial; B17 on C16 equatorial, 0.47
- 5: O1-C2-O3-C4 5°; C2-O3-C4-C5 -84°; O1-C2-C11-C12 -50°; C15-C16-B17-O18 -46°; C16-B17-O18-H43 3°; C2 on C11 axial; B17 on C16 equatorial, 5.37

## O=C(OC1CCCCCC1)c1cccc2nnccc12

- 1: O1-C2-O3-C4 2°; C2-O3-C4-C5 -153°; O1-C2-C11-C12 -166°, 0.00
- 2: O1-C2-O3-C4 -1°; C2-O3-C4-C5 -159°; O1-C2-C11-C12 162°, 0.22
- 3: O1-C2-O3-C4 1°; C2-O3-C4-C5 -154°; O1-C2-C11-C12 -171°, 0.36
- 4: O1-C2-O3-C4 1°; C2-O3-C4-C5 78°; O1-C2-C11-C12 13°, 0.85
- 5: O1-C2-O3-C4 -1°; C2-O3-C4-C5 159°; O1-C2-C11-C12 169°, 1.10